Calculated positions (Å) and forces (kcal/mol/Å, ±0.2), distorted molecules. Atoms in the order of the SMILES, hydrogens last

C/C(=C\C(C)(C)C)P(C)C

Energy above the relaxed shape: 105.0 kcal/mol

29
positions, forces
C -1.270 -0.728 -0.076 -200.0 -153.3 32.7
C -0.420 0.288 -0.373 10.0 66.8 -23.2
C 0.751 0.437 0.196 13.1 72.2 -70.7
C 1.496 -0.438 0.971 94.0 -53.6 106.9
C 2.871 0.269 1.366 -81.9 -82.4 119.5
C 0.810 -0.638 2.458 10.9 -199.4 -199.8
C 1.923 -1.795 0.296 -66.0 4.7 -2.2
P -0.981 1.683 -1.416 -50.4 -10.0 -16.0
C -1.449 0.783 -3.037 -76.5 5.5 35.6
C -2.874 1.927 -0.804 108.3 135.4 -30.0
H -2.078 -1.071 -0.937 59.7 11.2 26.6
H -2.262 -0.467 0.559 53.3 8.2 -12.3
H -1.013 -1.732 0.489 5.2 48.5 -33.9
H 1.259 1.323 -0.216 3.8 -2.6 13.7
H 2.542 1.146 1.867 10.0 18.8 18.1
H 3.341 0.480 0.571 83.0 41.6 -137.3
H 3.546 -0.430 1.981 -28.7 27.6 -12.6
H -0.109 -1.193 2.150 8.3 8.2 18.9
H 0.542 0.154 2.835 -45.1 187.7 99.7
H 1.415 -1.356 2.878 30.6 -19.9 43.3
H 0.988 -2.389 0.040 28.9 11.3 5.6
H 2.563 -2.382 0.903 7.8 -12.1 25.8
H 2.494 -1.680 -0.604 0.6 14.6 -15.7
H -2.189 -0.124 -2.839 30.1 46.1 -9.8
H -0.591 0.372 -3.436 42.3 -15.4 -26.6
H -1.935 1.549 -3.728 15.8 -26.7 19.5
H -2.671 2.430 0.191 -22.3 -13.0 -25.8
H -3.388 1.087 -0.797 -55.1 -87.0 4.6
H -3.244 2.686 -1.630 10.3 -33.0 45.3

O[C@H](/C=C/OC(F)(F)F)c1ccco1

Energy above the relaxed shape: 238.6 kcal/mol

21
positions, forces
O -1.526 -0.310 1.170 19.4 -25.2 -17.0
C -1.232 -0.426 -0.207 16.8 36.9 -50.0
C 0.136 -1.235 -0.473 -123.8 73.7 4.7
C 0.759 -1.806 0.482 31.8 19.6 76.2
O 1.987 -2.374 0.245 -55.3 55.6 -44.9
C 2.532 -2.639 1.384 -61.7 -489.6 -435.8
F 2.807 -2.028 2.181 111.0 466.0 516.9
F 1.861 -3.740 1.876 -22.6 -15.5 15.2
F 3.707 -3.151 0.975 58.2 -44.8 -36.2
C -1.165 1.136 -0.864 117.3 -177.9 82.4
C 0.035 1.844 -1.042 -86.7 -106.4 8.2
C -0.552 2.968 -1.187 89.5 371.3 -105.5
C -1.860 2.998 -1.058 -36.5 322.6 -85.8
O -2.075 1.979 -0.564 -227.6 -315.0 99.1
H -2.290 0.238 1.196 -21.3 13.9 9.0
H -2.036 -0.913 -0.850 15.7 4.1 28.4
H 0.365 -1.240 -1.470 20.4 -9.2 -50.6
H 0.588 -1.542 1.577 -9.9 -17.2 -37.9
H 0.894 1.374 -1.104 96.5 -31.5 -9.7
H -0.178 4.240 -1.440 -3.4 -96.0 9.8
H -2.809 3.726 -1.321 72.1 -35.4 23.6